## Calculated geometry and vibrations (gas phase, Å, at the energy minimum)

### CC(C)(C)[C@H]1CCC[C@H](CO[C@@H]2Cc3nc(Cl)ncc32)[C@]1(N)S, C17H26ClN3OS

49
C17H26ClN3OS
H -1.4358 -1.1311 -1.7820
N 0.2482 0.7303 1.0350
O -2.1958 0.2871 -0.4821
C -3.1733 0.8662 -2.7591
H 0.9028 -1.6937 2.4091
N -4.0895 3.3370 -3.0605
C -0.0606 -2.7718 -0.1737
H 4.3493 1.5091 0.6934
C -3.3555 0.5632 -1.2123
H 2.4206 -2.5228 2.1795
C 3.1278 -0.1874 1.1749
H 0.2325 -3.8516 1.6781
C -3.7403 2.2280 -2.4318
H 4.2945 -1.9488 1.7791
C 4.3857 -1.0689 1.1442
N -4.6871 4.1534 -0.8693
C -3.8472 1.9877 -1.0735
H 2.3425 -1.5717 -0.2400
H -0.9235 -1.3688 1.1982
H -0.9076 -3.4397 -0.3403
H -3.7558 0.2535 -3.4443
H 2.6664 1.7710 0.2604
H 2.8529 -0.5624 3.3056
H -4.1197 -0.1965 -1.0199
C 0.8318 -3.2996 0.9524
C 0.6308 -0.3543 0.1627
C -1.7214 -1.0335 -0.7298
C -4.5505 4.2422 -2.1872
H -2.1281 0.8774 -3.0654
H 5.2433 -0.4962 1.4993
H -2.5297 -1.7453 -0.5268
C 1.5481 -2.1437 1.6527
C -0.5505 -1.3709 0.1700
H 1.5641 -3.9999 0.5476
C -4.3361 2.9985 -0.2763
H 0.8996 1.4992 0.9702
S 0.9802 0.1763 -1.5955
C 1.9446 -1.0581 0.6443
H -4.4626 2.9480 0.7965
H 4.6024 -1.4016 0.1278
H -0.1346 0.9040 -1.7314
H 2.0263 0.8818 2.7410
H 0.4876 -2.7225 -1.1176
H 3.7853 0.8784 2.9253
H 3.6616 0.7263 -0.7313
Cl -5.0391 5.7446 -2.8780
C 3.4562 1.0237 0.2961
C 2.9243 0.2815 2.6201
H -0.6654 1.0725 0.7645

Harmonic vibrations (cm^-1): 18, 24, 40, 68, 72, 93, 123, 147, 172, 183, 184, 196, 204, 214, 242, 248, 264, 276, 284, 298, 301, 314, 334, 347, 357, 370, 391, 398, 407, 417, 425, 448, 474, 485, 508, 525, 531, 544, 581, 600, 630, 692, 751, 778, 782, 788, 819, 824, 842, 859, 901, 914, 921, 929, 938, 950, 954, 964, 971, 977, 996, 1017, 1038, 1046, 1057, 1071, 1088, 1096, 1110, 1117, 1134, 1155, 1174, 1178, 1193, 1199, 1205, 1220, 1226, 1243, 1253, 1262, 1275, 1279, 1297, 1299, 1304, 1326, 1337, 1348, 1366, 1371, 1374, 1385, 1390, 1398, 1404, 1412, 1436, 1439, 1443, 1458, 1481, 1485, 1494, 1496, 1508, 1509, 1512, 1517, 1524, 1527, 1624, 1633, 1671, 2700, 2991, 2996, 3023, 3028, 3029, 3034, 3035, 3040, 3041, 3049, 3056, 3070, 3074, 3088, 3100, 3104, 3108, 3110, 3123, 3128, 3136, 3143, 3193, 3512, 3603
Zero-point energy: 260.5 kcal/mol
Entropy at 298.15 K (vibrations below 60 cm^-1 counted as 60): 653.2 J/(mol K)
Rotational constants (GHz): 0.486, 0.091, 0.085

### CC(=O)[C@H]1C[C@H](N(C)C)[C@@](NN)(NNCCc2nnsn2)C1, C12H24N8OS

46
C12H24N8OS
H -4.0007 -1.3043 -0.0560
H -2.5446 0.1702 0.9711
S -4.3513 3.3161 0.2575
C 1.4502 2.5910 -1.5381
H 0.2750 -2.3125 1.1255
H 3.1571 -4.6517 -0.8400
H 2.9637 0.3655 1.1691
C -3.5336 0.1093 -1.6311
C -3.1233 -0.9627 -0.6077
N 1.2072 1.9806 -0.2402
N -5.4478 1.5684 -0.9853
C -4.0979 1.3204 -0.9774
C 2.8333 -4.0142 -0.0234
H -2.6552 0.3913 -2.2092
H 1.6655 3.7004 0.8314
C 1.3639 0.5262 -0.2839
O 3.4109 -2.2253 -1.4820
C 0.2475 -0.2236 0.4650
H 0.7982 2.1441 -2.2862
H 1.2268 3.6558 -1.4815
C 2.6544 -0.1101 0.2428
H 3.0705 2.6629 0.5453
C 1.9961 2.6638 0.7753
H -2.7133 -1.8111 -1.1537
N -3.3443 2.1923 -0.3252
C 0.7300 -1.6637 0.3815
H 1.8188 -4.2740 0.2790
H 2.4924 2.4782 -1.8703
N -0.9835 -0.0010 -0.2838
H -1.0918 1.0076 -0.3872
H 3.4778 -4.1725 0.8425
H 0.4562 -2.0406 -0.6048
N 0.2484 0.2380 1.8567
H 2.5609 -1.8569 1.5391
N -2.1353 -0.5412 0.3712
C 2.2775 -1.5736 0.5241
N -5.7414 2.6502 -0.3386
H 1.8532 2.2015 1.7478
N -0.5391 -0.5060 2.7940
H 1.2462 0.2273 -1.3280
H 3.4648 -0.0446 -0.4803
C 2.9072 -2.5649 -0.4336
H -4.2822 -0.2992 -2.3073
H 0.0810 -1.1504 3.2640
H -1.2456 -1.0439 2.3042
H -0.1037 1.1870 1.8678

Harmonic vibrations (cm^-1): 11, 19, 24, 26, 44, 51, 63, 89, 107, 116, 135, 140, 166, 175, 182, 241, 243, 253, 277, 304, 312, 324, 348, 355, 364, 371, 388, 413, 456, 464, 505, 540, 554, 557, 589, 599, 616, 651, 662, 683, 757, 772, 787, 809, 826, 836, 859, 886, 906, 921, 934, 938, 960, 978, 988, 999, 1008, 1032, 1041, 1049, 1069, 1073, 1095, 1114, 1123, 1126, 1146, 1164, 1170, 1184, 1190, 1197, 1210, 1230, 1250, 1256, 1281, 1285, 1308, 1312, 1321, 1329, 1333, 1346, 1349, 1363, 1375, 1396, 1398, 1432, 1444, 1463, 1473, 1474, 1477, 1481, 1482, 1486, 1495, 1499, 1504, 1510, 1512, 1515, 1528, 1540, 1683, 1771, 2956, 2964, 3041, 3051, 3051, 3056, 3062, 3074, 3077, 3079, 3086, 3109, 3111, 3121, 3127, 3134, 3140, 3144, 3162, 3422, 3448, 3465, 3512, 3568
Zero-point energy: 245.1 kcal/mol
Entropy at 298.15 K (vibrations below 60 cm^-1 counted as 60): 669.8 J/(mol K)
Rotational constants (GHz): 0.455, 0.135, 0.122

### CC(=O)[C@H]1C[C@@H](N(C)C)[C@](NN)(NNCCc2nnsn2)C1, C12H24N8OS

46
C12H24N8OS
H -0.2441 -1.8967 3.3090
C -0.8464 -0.0271 0.7238
C 0.4958 0.7278 0.7303
C -0.2803 0.7724 2.9986
C -0.0210 -1.4603 4.2807
H -1.5586 1.7723 -2.5738
H 0.2102 1.7733 0.5951
N 0.7399 1.3451 -4.2144
H -0.3203 0.0051 -1.6164
H 1.0361 -1.6277 4.4929
H 2.7441 1.3519 -1.6774
H -1.9836 -0.5482 2.4733
H 1.7820 1.2590 2.4348
C 2.0797 1.6075 -0.8538
N -1.3353 -0.1079 -1.6113
H 1.9553 -1.4960 0.3661
C 2.4167 -0.6057 -0.0530
N -1.7308 0.4767 -0.3316
H 1.3724 -0.4546 2.3088
H -2.1694 1.1293 1.9729
H -1.6709 -3.1094 0.8659
H -2.6442 0.0717 -0.1396
C 0.9938 0.5563 2.1674
H 2.9355 -0.8835 -0.9701
N 0.7645 -0.9466 -4.2045
H 2.6784 2.0901 -0.0688
H -1.8008 -0.8502 -4.1422
H -0.0473 -1.6221 -0.2033
H 1.3438 2.3197 -1.2224
N -0.5815 -1.4659 0.6454
C -1.4404 0.1690 -4.0256
N -1.8264 -2.1682 0.5342
H -0.5993 -1.9402 5.0653
O -0.4797 0.6046 5.3643
H -1.8581 0.7865 -4.8205
C -1.4518 0.3184 2.0844
C 0.0456 0.1596 -4.1604
N 1.4108 0.4022 -0.3736
H 3.1637 -0.2390 0.6631
H -2.9635 0.7058 -2.6161
N 2.0141 1.1517 -4.3088
S 2.3081 -0.4786 -4.3229
H -2.0920 -2.2154 -0.4460
C -1.8749 0.7293 -2.6753
C -0.2795 0.0296 4.3155
H -0.3903 1.8282 3.2402

Harmonic vibrations (cm^-1): 17, 26, 33, 42, 46, 57, 76, 93, 102, 134, 156, 169, 180, 191, 209, 234, 261, 262, 274, 292, 296, 315, 335, 354, 363, 375, 376, 386, 425, 467, 507, 521, 552, 557, 591, 600, 622, 639, 658, 699, 745, 771, 792, 820, 845, 862, 870, 886, 902, 930, 934, 951, 982, 1004, 1008, 1015, 1022, 1027, 1051, 1064, 1065, 1079, 1099, 1100, 1112, 1124, 1153, 1156, 1179, 1194, 1197, 1205, 1226, 1244, 1255, 1263, 1279, 1288, 1304, 1315, 1321, 1332, 1333, 1337, 1360, 1364, 1370, 1390, 1394, 1433, 1447, 1468, 1468, 1480, 1482, 1485, 1494, 1498, 1500, 1507, 1508, 1511, 1512, 1522, 1530, 1588, 1660, 1762, 2964, 2974, 3015, 3043, 3053, 3069, 3069, 3072, 3080, 3082, 3085, 3086, 3119, 3123, 3126, 3130, 3136, 3138, 3156, 3384, 3444, 3451, 3477, 3576
Zero-point energy: 245.5 kcal/mol
Entropy at 298.15 K (vibrations below 60 cm^-1 counted as 60): 661.8 J/(mol K)
Rotational constants (GHz): 0.537, 0.145, 0.132

### COc1cccc(NCSC)c1, C9H13NOS

25
C9H13NOS
H -0.8074 -2.2062 1.1123
N -0.8685 -1.4921 0.4026
H -3.6051 -2.1277 0.3497
H 2.0562 4.0088 -0.4342
C 1.3049 1.4517 -0.1816
H -3.9014 -2.0042 -1.4027
C 1.7118 1.7529 1.1111
H 2.3642 2.5847 1.3217
C 1.2549 0.9405 2.1527
C 2.5240 3.2662 -1.0828
C -1.0021 -2.0547 -0.9237
S -2.0738 -3.4934 -0.9137
H -1.4218 -1.3080 -1.5978
C 0.4651 0.3641 -0.4370
H 0.0664 -0.7426 2.7413
C 0.0109 -0.4298 0.6095
H -4.4002 -3.4567 -0.5174
O 1.6738 2.1554 -1.2859
H -0.0479 -2.3921 -1.3432
H 3.4788 2.9599 -0.6523
C -3.6463 -2.6768 -0.5865
H 1.5648 1.1611 3.1648
H 2.6907 3.6968 -2.0644
C 0.4182 -0.1317 1.9207
H 0.1896 0.1740 -1.4632

Harmonic vibrations (cm^-1): 39, 51, 88, 96, 129, 145, 213, 226, 244, 263, 280, 320, 386, 459, 475, 558, 578, 615, 635, 698, 727, 754, 770, 817, 850, 853, 913, 968, 974, 982, 1008, 1028, 1092, 1100, 1132, 1183, 1184, 1210, 1235, 1244, 1272, 1328, 1336, 1360, 1375, 1457, 1473, 1484, 1494, 1499, 1506, 1510, 1520, 1542, 1639, 1665, 3002, 3022, 3050, 3077, 3090, 3140, 3155, 3157, 3176, 3195, 3215, 3230, 3576
Zero-point energy: 130.2 kcal/mol
Entropy at 298.15 K (vibrations below 60 cm^-1 counted as 60): 471.1 J/(mol K)
Rotational constants (GHz): 1.862, 0.336, 0.299

### C#CC[C@H]1C=C(c2ccco2)C1, C11H10O

22
C11H10O
C -0.1959 -0.0160 -0.5907
H -2.4113 -0.2529 -0.4740
H 1.1121 0.0020 1.1965
H -0.9542 -2.2077 1.0584
C -1.3999 -0.3998 -0.1241
H 2.4414 0.8088 -1.6414
C 0.3056 -1.6907 4.3453
H 1.2403 -1.4871 0.2321
C -0.8186 -1.1252 1.0713
H 2.1302 2.2332 -3.9700
H -1.0536 0.5074 2.4468
C -0.3890 -1.1756 3.5050
H -2.2522 -0.7610 2.6399
C 1.3617 1.8022 -3.3539
O -0.6578 1.2076 -2.6039
H -0.5710 2.3011 -4.3554
C 1.5240 1.0616 -2.1431
C -1.1948 -0.5757 2.4433
C 0.2703 0.7234 -1.7278
C 0.0261 1.8575 -3.5805
C 0.5773 -0.6761 0.5310
H 0.9092 -2.1370 5.0952

Harmonic vibrations (cm^-1): 46, 58, 75, 126, 142, 183, 306, 343, 348, 441, 455, 477, 532, 606, 643, 647, 680, 751, 791, 818, 837, 880, 885, 898, 905, 945, 958, 985, 1019, 1033, 1067, 1105, 1108, 1127, 1194, 1208, 1214, 1236, 1253, 1277, 1310, 1341, 1374, 1429, 1475, 1486, 1516, 1587, 1696, 2173, 3037, 3056, 3060, 3083, 3113, 3207, 3258, 3268, 3291, 3465
Zero-point energy: 109.8 kcal/mol
Entropy at 298.15 K (vibrations below 60 cm^-1 counted as 60): 433.7 J/(mol K)
Rotational constants (GHz): 3.477, 0.399, 0.369

### C[Si](C)(C)[C@H]1C(=O)OC[C@@H]1N, C7H15NO2Si

26
C7H15NO2Si
C -0.7270 0.3689 -0.4199
O -2.1938 0.0941 1.3906
H -1.7214 1.8384 2.3515
C 2.2058 0.1868 -1.1938
H 1.9848 -2.1548 1.1509
H 1.5045 -0.6191 1.8609
H -0.9366 0.6695 -1.4479
H 0.1075 -1.8513 -2.6451
C -1.2124 1.0589 1.7891
H 0.4606 1.8634 0.6734
H 0.3151 -1.9115 1.6573
H -0.4810 0.5650 2.4299
C 1.1770 -1.4225 1.1996
H 2.4834 1.0148 -0.5406
C -1.9272 -0.3517 0.1315
N -1.2420 2.7362 -0.1042
C 0.3418 -2.2082 -1.6415
H -2.2144 2.5228 -0.2936
C -0.5784 1.5847 0.4935
H -1.2286 3.5275 0.5270
H 1.9685 0.5994 -2.1751
H 3.0821 -0.4540 -1.3050
H 1.1768 -2.9063 -1.7191
Si 0.7735 -0.7959 -0.5132
H -0.5300 -2.7473 -1.2715
O -2.5883 -1.2078 -0.3844

Harmonic vibrations (cm^-1): 27, 78, 112, 121, 145, 155, 173, 179, 192, 199, 222, 242, 254, 286, 352, 427, 521, 599, 651, 676, 683, 702, 708, 733, 755, 774, 819, 849, 865, 870, 879, 894, 908, 1000, 1030, 1090, 1109, 1135, 1188, 1220, 1235, 1286, 1292, 1294, 1301, 1316, 1395, 1428, 1456, 1459, 1460, 1468, 1472, 1477, 1521, 1660, 1826, 3024, 3028, 3031, 3054, 3069, 3077, 3107, 3109, 3110, 3113, 3115, 3122, 3125, 3485, 3575
Zero-point energy: 136.3 kcal/mol
Entropy at 298.15 K (vibrations below 60 cm^-1 counted as 60): 482.7 J/(mol K)
Rotational constants (GHz): 1.256, 0.794, 0.663